Enthalpies of isomers, calculated (gas phase, 298.15 K, ±0.4 kcal/mol):

C19H28FNO3

isomer	relative enthalpy (kcal/mol)
CC[C@]1(OC)[C@@H](CO)[C@H]2Cc3cccnc3[C@H](OC)[C@@H]2CC[C@H]1F	0.0
CC[C@]1(OC)[C@H](F)CC[C@@H]2[C@H](Cc3cccnc3[C@@H]2OC)[C@H]1CO	2.4
CC[C@]1(OC)[C@H](F)CC[C@H]2[C@H](Cc3cccnc3[C@@H]2OC)[C@H]1CO	3.4
CC[C@]1(OC)[C@@H](CO)[C@H]2Cc3cccnc3[C@@H](OC)[C@H]2CC[C@H]1F	3.9

C6H6ClFS

isomer	relative enthalpy (kcal/mol)
F[C@H](Cl)Cc1cccs1	0.0
F[C@H](CCl)c1cccs1	2.0
FC[C@H](Cl)c1cccs1	3.4